# Computed enthalpies of homolysis (gas phase, 298.15 K, some bonds left out, ±0.5 kcal/mol)

## O=CC1CCC(Cl)N1

{"bond": "C-C", "radicals_formed": "formyl radical ([CH]=O) + ClC1CC[CH]N1", "enthalpy_of_homolysis_kcal_per_mol": 76.2}
{"bond": "C-Cl", "radicals_formed": "O=CC1CC[CH]N1 + chlorine atom ([Cl])", "enthalpy_of_homolysis_kcal_per_mol": 82.5}
{"bond": "C-H", "radicals_formed": "O=[C]C1CCC(Cl)N1 + hydrogen atom ([H])", "enthalpy_of_homolysis_kcal_per_mol": 89.5}
{"bond": "C-H", "radicals_formed": "O=C[C]1CCC(Cl)N1 + hydrogen atom ([H])", "enthalpy_of_homolysis_kcal_per_mol": 75.0}
{"bond": "C-H", "radicals_formed": "O=CC1[CH]CC(Cl)N1 + hydrogen atom ([H])", "enthalpy_of_homolysis_kcal_per_mol": 98.2}
{"bond": "C-H", "radicals_formed": "O=CC1C[CH]C(Cl)N1 + hydrogen atom ([H])", "enthalpy_of_homolysis_kcal_per_mol": 97.7}
{"bond": "C-H", "radicals_formed": "O=CC1CC[C](Cl)N1 + hydrogen atom ([H])", "enthalpy_of_homolysis_kcal_per_mol": 95.1}
{"bond": "N-H", "radicals_formed": "O=CC1CCC(Cl)[N]1 + hydrogen atom ([H])", "enthalpy_of_homolysis_kcal_per_mol": 98.6}

## O=CC1CCCCOC1

{"bond": "C-C", "radicals_formed": "formyl radical ([CH]=O) + [CH]1CCCCOC1", "enthalpy_of_homolysis_kcal_per_mol": 79.5}
{"bond": "C-H", "radicals_formed": "O=[C]C1CCCCOC1 + hydrogen atom ([H])", "enthalpy_of_homolysis_kcal_per_mol": 89.1}
{"bond": "C-H", "radicals_formed": "O=C[C]1CCCCOC1 + hydrogen atom ([H])", "enthalpy_of_homolysis_kcal_per_mol": 84.5}
{"bond": "C-H", "radicals_formed": "O=CC1[CH]CCCOC1 + hydrogen atom ([H])", "enthalpy_of_homolysis_kcal_per_mol": 97.4}
{"bond": "C-H", "radicals_formed": "O=CC1C[CH]CCOC1 + hydrogen atom ([H])", "enthalpy_of_homolysis_kcal_per_mol": 96.8}
{"bond": "C-H", "radicals_formed": "O=CC1CC[CH]COC1 + hydrogen atom ([H])", "enthalpy_of_homolysis_kcal_per_mol": 96.0}
{"bond": "C-H", "radicals_formed": "O=CC1CCC[CH]OC1 + hydrogen atom ([H])", "enthalpy_of_homolysis_kcal_per_mol": 93.8}
{"bond": "C-H", "radicals_formed": "O=CC1[CH]OCCCC1 + hydrogen atom ([H])", "enthalpy_of_homolysis_kcal_per_mol": 94.3}

## O=CC1CCCCS1

{"bond": "C-C", "radicals_formed": "formyl radical ([CH]=O) + [CH]1CCCCS1", "enthalpy_of_homolysis_kcal_per_mol": 77.1}
{"bond": "C-H", "radicals_formed": "O=[C]C1CCCCS1 + hydrogen atom ([H])", "enthalpy_of_homolysis_kcal_per_mol": 90.1}
{"bond": "C-H", "radicals_formed": "O=CC1[CH]CCCS1 + hydrogen atom ([H])", "enthalpy_of_homolysis_kcal_per_mol": 98.5}
{"bond": "C-H", "radicals_formed": "O=CC1C[CH]CCS1 + hydrogen atom ([H])", "enthalpy_of_homolysis_kcal_per_mol": 99.2}
{"bond": "C-H", "radicals_formed": "O=CC1CC[CH]CS1 + hydrogen atom ([H])", "enthalpy_of_homolysis_kcal_per_mol": 98.5}
{"bond": "C-H", "radicals_formed": "O=CC1CCC[CH]S1 + hydrogen atom ([H])", "enthalpy_of_homolysis_kcal_per_mol": 94.3}